# Proton affinities (computed, gas phase, 298.15 K, machine-learned potential, ±0.5 kcal/mol)

## N#CCC(=O)C(=O)C#N

ion formed: atom; proton affinity (kcal/mol)
N#CC(=O)C(=O)CC#[NH+]: N; 178.4
N#CCC(=O)C(=O)C#[NH+]: N; 170.5
N#CCC(=[OH+])C(=O)C#N: O; 160.3
N#CCC(=O)C(=[OH+])C#N: O; 157.0

## C=CC(C#CC)SC=Cc1ccc([N+](=O)[O-])cc1

C=CC(C#CC)[SH+]C=Cc1ccc([N+](=O)[O-])cc1: S; 200.0

## SC=CCCl

[SH2+]C=CCCl: S; 184.4

## C=Cc1c[nH]c2cc(C(N)=O)ccc12

C=Cc1c[nH]c2cc(C(N)=[OH+])ccc12: O; 219.1